Reaction energies, computed (gas phase, 298.15 K, ±3 kJ/mol)

| reaction | ΔH (kJ/mol) | ΔG (kJ/mol) |
| --- | --- | --- |
| CC(=O)Oc1cccc(CCC(=O)O)c1 + CN → CNC(=O)CCc1cccc(OC(C)=O)c1 + O | -23 | -23 |
| O=C(CBr)CC1CC1 + [H][H] → OC(CBr)CC1CC1 | -76 | -39 |
| FC(F)(F)c1cc2ccc(C3CC3)cc2o1 + [H][H] → CCCc1ccc2cc(C(F)(F)F)oc2c1 | -150 | -118 |
| FC(F)(F)C1CCCC(Br)O1 + ClCl → FC(F)(F)C1CCC(Cl)C(Br)O1 + Cl | -121 | -118 |
| C=COCC(=C)[Si](C)(C)C + Cl → C=C(COCCCl)[Si](C)(C)C | -42 | 4 |